# Computed heats of reaction (gas phase, 298.15 K, ±0.6 kcal/mol)

reaction: heat of reaction (kcal/mol)
- SC1CC=CCC1 + O (water) -> OC1CCC(S)CC1: -10.5
- SC1CC=CCC1 + BrBr (bromine) -> SC1CCC(Br)C(Br)C1: -31.0
- SC1CC=CCC1 + O (water) -> OC1CCCC(S)C1: -10.4
- SC1CC=CCC1 + Br (hydrogen bromide) -> SC1CCCC(Br)C1: -18.0
- SC1CC=CCC1 + [H][H] (hydrogen) -> SC1CCCCC1 (mercaptocyclohexane): -28.4
- SC1CC=CCC1 + ClCl (chlorine) -> SC1CC=CC(Cl)C1 + Cl (hydrogen chloride): -30.9
- SC1CC=CCC1 + Cl (hydrogen chloride) -> SC1CCC(Cl)CC1: -16.2
- SC1CC=CCC1 + Cl (hydrogen chloride) -> SC1CCCC(Cl)C1: -16.1
- CC(=O)CC=CN(C)C + CO (methanol) -> COC(C)(O)CC=CN(C)C: -10.9
- CC(=O)CC=CN(C)C + [H][H] (hydrogen) -> CC(=O)CCCN(C)C: -26.0
- CC(=O)CC=CN(C)C + ClCl (chlorine) -> CN(C)C=CCC(=O)CCl + Cl (hydrogen chloride): -25.7
- CC(=O)CC=CN(C)C + Br (hydrogen bromide) -> CC(=O)CC(Br)CN(C)C: -13.5
- CC(=O)CC=CN(C)C + NO (hydroxylamine) -> CC(CC=CN(C)C)=NO + O (water): -11.1
- CC(=O)CC=CN(C)C + O (water) -> CC(=O)CCC(O)N(C)C: -11.7
- CC(=O)CC=CN(C)C + ClCl (chlorine) -> CC(=O)C(Cl)C=CN(C)C + Cl (hydrogen chloride): -29.4
- CC(=O)CC=CN(C)C + Cl (hydrogen chloride) -> CC(=O)CCC(Cl)N(C)C: -17.6